## Computed electron affinities of radicals (isolated molecules, 298.15 K, from a machine-learned potential, ±0.5 kcal/mol)

radical               anion                  electron affinity (kcal/mol)
[CH2]S(=O)(=O)CCCCF   [CH2-]S(=O)(=O)CCCCF   55.1
CS(=O)(=O)[CH]CCCF    CS(=O)(=O)[CH-]CCCF    47.8
[NH]S(=O)(=O)C1CNCS1  [NH-]S(=O)(=O)C1CNCS1  82.5
NS(=O)(=O)[C]1CNCS1   NS(=O)(=O)[C-]1CNCS1   44.7
C=CCCCC[CH]C#N        C=CCCCC[CH-]C#N        33.1
[CH2]C(=O)ON=CN       [CH2-]C(=O)ON=CN       40.6
CC(=O)ON=C[NH]        CC(=O)ON=C[NH-]        58.2
CCCSC[S]              CCCSC[S-]              54.8
[CH2]C(=O)SCC(C)C     [CH2-]C(=O)SCC(C)C     49.8
CC=CC[NH]             CC=CC[NH-]             18.8
CSN1CCN([O])CC1       CSN1CCN([O-])CC1       18.3
CC([O])(C#N)CCl       CC([O-])(C#N)CCl       77.0